# Calculated electron affinities of radicals (isolated molecules, 298.15 K, ±0.02 eV)

radical: anion | electron affinity (eV)
- CSC(=O)[C]1CC1: CSC(=O)[C-]1CC1 | 1.963
- N#CCC(=O)[C]1CC1: N#CCC(=O)[C-]1CC1 | 2.251
- [CH2]S(=O)(=O)C(=O)C1CC1: [CH2-]S(=O)(=O)C(=O)C1CC1 | 2.594
- CS(=O)(=O)C(=O)[C]1CC1: CS(=O)(=O)C(=O)[C-]1CC1 | 2.723
- N#C[CH]C(=O)C1CC1: N#C[CH-]C(=O)C1CC1 | 2.880